Calculated forces (±0.009 eV/Å), one bond to hydrogen stretched or pressed. Atoms in the order of the SMILES, hydrogens last

molecule,bond,relaxed length (Å),length (Å),"force on H, away from its neighbour (eV/Å)",energy above the relaxed shape (eV)
CC1=C[C@@H]1C,C4–H10,1.090,1.199,-2.549,0.155